# Computed tautomers (gas phase, 298.15 K, ±1.7 kJ/mol)

| tautomer A | tautomer B | ΔH (A to B) (kJ/mol) | ΔG (A to B) (kJ/mol) |
| --- | --- | --- | --- |
| [O-][N+](O)=CC=CCS | O=[N+]([O-])CC=CCS | -25.0 | -25.3 |
| [N-]=[NH+]N=C(O)C=CC=CC(F)(F)F | [N-]=[N+]=NC(=O)CC=CCC(F)(F)F | -218.7 | -219.4 |
| [N-]=[N+]=NC(O)=CC=CCC(F)(F)F | [N-]=[N+]=NC(=O)CC=CCC(F)(F)F | -62.1 | -62.7 |
| [N-]=[N+]=NC(O)=CC=CCCN | [N-]=[N+]=NC(=O)CC=CCCN | -65.8 | -61.8 |
| [N-]=[NH+]N=C(O)C=CC=CCN | [N-]=[N+]=NC(=O)CC=CCCN | -198.8 | -194.4 |
| C#CCC=NC=C(O)O | C#CCC=NCC(=O)O | -63.4 | -64.1 |
| C#CCC=NC=C(C)O | C#CCC=NCC(C)=O | -4.3 | -7.1 |
| C#CCC=NCC(=C)O | C#CCC=NCC(C)=O | -42.5 | -45.1 |
| C#CCC=NC=[N+]([O-])O | C#CCC=NC[N+](=O)[O-] | -31.3 | -34.5 |
| C#CCN=CC=C(O)OC | C#CCN=CCC(=O)OC | -39.1 | -45.4 |
| C#CCNC=CC(=O)OC | C#CCN=CCC(=O)OC | 14.9 | 15.7 |
| C#CCN=CC=C(C)O | C#CCN=CCC(C)=O | 15.2 | 10.1 |
| C#CCNC=CC(C)=O | C#CCN=CCC(C)=O | 15.9 | 17.9 |
| C#CCN=CCC(=C)O | C#CCN=CCC(C)=O | -41.1 | -45.0 |
| C#CCNC=CC(=C)O | C#CCN=CCC(C)=O | -40.9 | -44.4 |